# Geometry and vibrations (computed, isolated molecules, Å, at the energy minimum)

## CC(C)CSSCc1ccc(F)cc1, C11H15FS2

29
CC(C)CSSCc1ccc(F)cc1
C 1.490 -0.968 -2.024
H 3.101 -2.602 -0.554
H -0.113 3.624 0.974
C -1.818 0.736 1.842
H 1.415 1.681 0.994
C 1.153 -1.770 -0.931
C -0.956 2.934 1.001
S 1.169 -0.407 2.120
C 0.582 0.986 1.101
C 2.210 -2.285 -0.009
H -1.800 3.445 1.462
C -0.192 -2.024 -0.672
C -0.610 1.664 1.770
H -2.662 1.242 2.309
C -1.191 -1.485 -1.479
H -0.318 1.941 2.787
H 1.846 -3.124 0.580
H -1.604 -0.166 2.414
F -1.773 -0.168 -3.333
S 2.841 -1.009 1.143
H 0.755 0.193 -3.692
C 0.509 -0.425 -2.842
H 0.303 0.613 0.115
H 2.531 -0.754 -2.227
C -0.818 -0.693 -2.547
H -2.118 0.433 0.837
H -0.464 -2.637 0.176
H -2.237 -1.670 -1.287
H -1.230 2.693 -0.028

Harmonic vibrations (cm^-1): 33, 35, 41, 66, 80, 134, 144, 174, 217, 225, 254, 266, 314, 335, 376, 402, 420, 424, 426, 479, 539, 541, 644, 674, 741, 765, 768, 829, 832, 851, 857, 880, 892, 936, 955, 974, 975, 978, 1035, 1084, 1107, 1143, 1157, 1176, 1202, 1229, 1240, 1263, 1264, 1266, 1320, 1339, 1362, 1376, 1406, 1423, 1447, 1470, 1475, 1493, 1499, 1510, 1515, 1551, 1642, 1657, 3024, 3028, 3030, 3054, 3054, 3101, 3105, 3112, 3115, 3116, 3120, 3183, 3191, 3214, 3216
Zero-point energy: 6.434 eV
Entropy at 298.15 K (vibrations below 60 cm^-1 counted as 60): 520.9 J/(mol K)
Rotational constants (GHz): 0.587, 0.465, 0.308

## CCCSSCC#N, C5H9NS2

17
CCCSSCC#N
H 3.126 0.735 -1.797
H 0.439 -0.740 0.575
H -2.038 -0.882 2.421
S 0.883 1.586 -1.534
H -1.640 1.364 1.356
C -1.358 0.443 0.844
C 1.878 -0.947 -1.783
H -1.914 -1.650 0.840
C -2.189 -0.728 1.352
S 1.197 1.538 0.470
H -1.547 0.597 -0.220
C 0.124 0.188 1.047
N 1.647 -2.032 -1.456
H 0.367 0.120 2.111
H 2.129 0.527 -3.248
H -3.251 -0.555 1.185
C 2.147 0.435 -2.163

Harmonic vibrations (cm^-1): 31, 61, 82, 102, 175, 202, 244, 258, 271, 353, 385, 497, 524, 709, 719, 744, 859, 871, 920, 947, 1059, 1082, 1121, 1204, 1252, 1255, 1272, 1330, 1376, 1418, 1448, 1470, 1501, 1508, 1516, 2293, 3037, 3042, 3048, 3072, 3084, 3112, 3120, 3124, 3134
Zero-point energy: 3.647 eV
Entropy at 298.15 K (vibrations below 60 cm^-1 counted as 60): 425.8 J/(mol K)
Rotational constants (GHz): 1.763, 0.978, 0.754

## CCCSSCC1CC1, C7H14S2

23
CCCSSCC1CC1
C 2.532 2.251 -1.580
H -1.590 -1.957 -0.877
H -0.463 -2.476 0.458
S 0.346 0.916 1.759
H 1.863 -0.408 -1.663
H 0.681 1.668 -2.513
C -0.910 -0.340 2.148
H 3.004 2.237 -0.599
H 0.170 -0.278 -1.175
H -0.410 -1.197 2.600
H -2.405 -2.625 2.037
C -1.376 -1.969 0.181
H 3.175 1.702 -2.270
C -1.769 -0.770 0.997
C 1.153 0.178 -1.073
S 1.719 -0.078 0.638
C 1.145 1.629 -1.524
H -2.261 0.035 0.467
C -2.540 -2.055 1.128
H -3.535 -2.092 0.712
H 0.500 2.200 -0.854
H 2.483 3.285 -1.918
H -1.511 0.145 2.921

Harmonic vibrations (cm^-1): 31, 51, 64, 98, 134, 176, 204, 237, 244, 324, 341, 406, 435, 522, 650, 711, 783, 792, 814, 842, 847, 872, 910, 941, 1000, 1048, 1053, 1074, 1077, 1105, 1120, 1141, 1203, 1223, 1239, 1260, 1267, 1275, 1327, 1379, 1409, 1417, 1457, 1462, 1475, 1494, 1506, 1515, 1517, 3032, 3033, 3037, 3037, 3075, 3092, 3111, 3118, 3124, 3142, 3146, 3164, 3228, 3241
Zero-point energy: 5.397 eV
Entropy at 298.15 K (vibrations below 60 cm^-1 counted as 60): 448.4 J/(mol K)
Rotational constants (GHz): 1.957, 0.661, 0.581

## CCCSSCCC#N, C6H11NS2

20
CCCSSCCC#N
C 0.053 -1.346 -1.543
H 0.096 -3.508 -1.441
C 0.678 -2.658 -1.089
H 0.818 1.733 1.276
H 0.718 -2.707 -0.001
H -0.953 -1.257 -1.130
S 0.153 1.457 -1.504
H 0.048 2.258 2.768
C 0.877 -0.159 -1.080
C -0.371 0.295 2.197
H 1.849 -0.138 -1.579
N -0.569 -0.815 2.452
H 1.693 -2.765 -1.472
H -0.975 3.354 0.814
H -2.170 2.309 1.592
H -0.040 -1.315 -2.629
C -0.108 1.691 1.850
H 1.055 -0.210 -0.007
C -1.232 2.321 1.036
S -1.621 1.458 -0.511

Harmonic vibrations (cm^-1): 26, 57, 75, 97, 134, 165, 211, 242, 249, 268, 342, 378, 384, 520, 564, 664, 714, 744, 800, 859, 920, 923, 976, 1051, 1060, 1079, 1121, 1185, 1237, 1251, 1266, 1318, 1331, 1362, 1376, 1418, 1462, 1466, 1479, 1499, 1509, 1515, 2297, 3035, 3040, 3048, 3059, 3060, 3086, 3105, 3106, 3116, 3122, 3124
Zero-point energy: 4.432 eV
Entropy at 298.15 K (vibrations below 60 cm^-1 counted as 60): 448.3 J/(mol K)
Rotational constants (GHz): 1.302, 0.948, 0.653